Interaction energies, computed (isolated molecules, molecules kept rigid in the shapes that they have in contact, zero with the same shapes far apart, ±0.4 kJ/mol):

C/C=C/CC#N and COC (dimethyl ether), C···O:

distance (Å): energy (kJ/mol)
- 2.65: -12
- 2.85: -20
- 3.05: -21
- 3.25: -20
- 3.45: -18
- 3.75: -15
- 4.05: -11
- 4.55: -7
- 5.05: -5
- 6.05: -2
- 7.05: -1
- 9.05: -1

COCCCN and OC=O, N···H:

- 1.29: -22
- 1.49: -59
- 1.69: -66
- 1.89: -62
- 2.09: -54
- 2.39: -41
- 2.69: -30
- 3.19: -18
- 3.69: -10
- 4.69: -4
- 5.69: -2
- 7.69: -1

C/C=C/CO and Clc1ccccc1 (chlorobenzene), H···Cl:

- 2.13: -12
- 2.33: -21
- 2.53: -23
- 2.73: -21
- 2.93: -19
- 3.23: -15
- 3.53: -12
- 4.03: -7
- 4.53: -5
- 5.53: -2
- 6.53: -1
- 8.53: 0

C[SiH2]CCl and c1ccncc1 (pyridine), Si···N:

- 3.12: -12
- 3.32: -20
- 3.52: -22
- 3.72: -21
- 3.92: -18
- 4.22: -14
- 4.52: -11
- 5.02: -7
- 5.52: -5
- 6.52: -2
- 7.52: -1
- 9.52: 0

C=C(C)CBS and F (hydrogen fluoride), C···H:

- 1.77: -9
- 1.97: -21
- 2.17: -23
- 2.37: -22
- 2.57: -19
- 2.87: -14
- 3.17: -10
- 3.67: -5
- 4.17: -3
- 5.17: -1
- 6.17: 0
- 8.17: 0

O=C(O)/C=C/Cl and CS (methanethiol), H···S:

- 1.89: -13
- 2.09: -30
- 2.29: -33
- 2.49: -31
- 2.69: -27
- 2.99: -21
- 3.29: -15
- 3.79: -9
- 4.29: -6
- 5.29: -2
- 6.29: -1
- 8.29: 0